Conformers (computed, isolated molecules, atoms numbered as in the SMILES, hydrogens last, ±0.1 kcal/mol)

**CCO[C@@H]1CCC[C@@H](C)[C@@H]2[C@@H]1N(CCO)CC[C@@H]2S**

conformer: shape | ΔE (kcal/mol)
1: C1-C2-O3-C4 179°; C2-O3-C4-C5 -81°; C11-N12-C13-C14 -138°; N12-C13-C14-O15 -177°; C13-C14-O15-H42 179°; C8 on C10 equatorial; C4 on C11 equatorial; C13 on N12 axial; S19 on C18 axial | 0.00
2: C1-C2-O3-C4 -175°; C2-O3-C4-C5 -70°; C11-N12-C13-C14 144°; N12-C13-C14-O15 -50°; C13-C14-O15-H42 38°; hydrogen bond O15-H···N12 2.13 Å | 1.22
3: C1-C2-O3-C4 177°; C2-O3-C4-C5 -156°; C11-N12-C13-C14 154°; N12-C13-C14-O15 176°; C13-C14-O15-H42 177° | 1.51
4: C1-C2-O3-C4 69°; C2-O3-C4-C5 -99°; C11-N12-C13-C14 -137°; N12-C13-C14-O15 -177°; C13-C14-O15-H42 179°; C8 on C10 equatorial; C4 on C11 equatorial; C13 on N12 axial; S19 on C18 axial | 1.55
5: C1-C2-O3-C4 74°; C2-O3-C4-C5 -114°; C11-N12-C13-C14 77°; N12-C13-C14-O15 53°; C13-C14-O15-H42 -35°; hydrogen bond O15-H···N12 2.18 Å | 3.62

**CCO[C@@H]1CCC[C@@H](C)[C@H]2[C@@H]1N(CCO)CC[C@H]2S**

1: C1-C2-O3-C4 179°; C2-O3-C4-C5 -83°; C11-N12-C13-C14 154°; N12-C13-C14-O15 -180°; C13-C14-O15-H42 -62°; C8 on C10 axial; C4 on C11 equatorial; C13 on N12 equatorial; S19 on C18 equatorial | 0.00
2: C1-C2-O3-C4 -179°; C2-O3-C4-C5 -148°; C11-N12-C13-C14 -64°; N12-C13-C14-O15 154°; C13-C14-O15-H42 -59°; C8 on C10 axial; C4 on C11 equatorial; C13 on N12 equatorial; S19 on C18 equatorial | 3.20
3: C1-C2-O3-C4 180°; C2-O3-C4-C5 -79°; C11-N12-C13-C14 153°; N12-C13-C14-O15 180°; C13-C14-O15-H42 -62°; C8 on C10 axial; C4 on C11 equatorial; C13 on N12 equatorial; S19 on C18 equatorial | 3.63
4: C1-C2-O3-C4 -179°; C2-O3-C4-C5 -74°; C11-N12-C13-C14 75°; N12-C13-C14-O15 54°; C13-C14-O15-H42 -34°; hydrogen bond O15-H···N12 2.21 Å | 3.76
5: C1-C2-O3-C4 -171°; C2-O3-C4-C5 -70°; C11-N12-C13-C14 163°; N12-C13-C14-O15 -173°; C13-C14-O15-H42 65° | 3.87

**CCO[C@@H]1CCC[C@@H](/C=N/c2cc[nH]n2)C1**

1: C1-C2-O3-C4 173°; C2-O3-C4-C5 -168°; C7-C8-C9-N10 121°; C9-N10-C11-C12 -152°; O3 on C4 axial; C9 on C8 equatorial | 0.00
2: C1-C2-O3-C4 173°; C2-O3-C4-C5 -167°; C7-C8-C9-N10 119°; C9-N10-C11-C12 -154°; O3 on C4 axial; C9 on C8 equatorial | 0.00
3: C1-C2-O3-C4 170°; C2-O3-C4-C5 -170°; C7-C8-C9-N10 5°; C9-N10-C11-C12 152°; O3 on C4 axial; C9 on C8 equatorial | 0.29
4: C1-C2-O3-C4 -174°; C2-O3-C4-C5 -77°; C7-C8-C9-N10 128°; C9-N10-C11-C12 -152°; O3 on C4 equatorial; C9 on C8 axial | 0.80
5: C1-C2-O3-C4 -85°; C2-O3-C4-C5 -83°; C7-C8-C9-N10 5°; C9-N10-C11-C12 151°; O3 on C4 axial; C9 on C8 equatorial | 1.51

**CCO[C@@H]1CCC[C@H](/C=N/c2cc[nH]n2)C1**

1: C1-C2-O3-C4 173°; C2-O3-C4-C5 -166°; C7-C8-C9-N10 -124°; C9-N10-C11-C12 -153°; O3 on C4 equatorial; C9 on C8 equatorial | 0.00
2: C1-C2-O3-C4 178°; C2-O3-C4-C5 -161°; C7-C8-C9-N10 118°; C9-N10-C11-C12 -154°; O3 on C4 equatorial; C9 on C8 equatorial | 0.04
3: C1-C2-O3-C4 -170°; C2-O3-C4-C5 -72°; C7-C8-C9-N10 120°; C9-N10-C11-C12 -150°; O3 on C4 equatorial; C9 on C8 equatorial | 0.13
4: C1-C2-O3-C4 -174°; C2-O3-C4-C5 -73°; C7-C8-C9-N10 -4°; C9-N10-C11-C12 -154°; O3 on C4 equatorial; C9 on C8 equatorial | 0.15
5: C1-C2-O3-C4 -175°; C2-O3-C4-C5 -74°; C7-C8-C9-N10 118°; C9-N10-C11-C12 153°; O3 on C4 equatorial; C9 on C8 equatorial | 0.16

**CCO[C@@H]1CCC[C@H](/C=N\c2cc[nH]n2)C1**

1: C1-C2-O3-C4 86°; C2-O3-C4-C5 -155°; C7-C8-C9-N10 141°; C9-N10-C11-C12 -145°; O3 on C4 equatorial; C9 on C8 equatorial | 0.00
2: C1-C2-O3-C4 -169°; C2-O3-C4-C5 -70°; C7-C8-C9-N10 138°; C9-N10-C11-C12 -139°; O3 on C4 axial; C9 on C8 axial | 1.14
3: C1-C2-O3-C4 85°; C2-O3-C4-C5 -155°; C7-C8-C9-N10 168°; C9-N10-C11-C12 158°; O3 on C4 equatorial; C9 on C8 equatorial | 1.27
4: C1-C2-O3-C4 177°; C2-O3-C4-C5 -163°; C7-C8-C9-N10 -91°; C9-N10-C11-C12 -122°; O3 on C4 equatorial; C9 on C8 equatorial | 2.29

**CCO[C@@H]1CCC[C@@H](CC=O)[C@@H]1N(C)c1ccncc1**

1: C1-C2-O3-C4 -176°; C2-O3-C4-C5 -80°; C7-C8-C9-C10 -75°; C8-C9-C10-O11 -8°; C8-C12-N13-C14 -46°; O3 on C4 axial; C9 on C8 equatorial; N13 on C12 equatorial | 0.00
2: C1-C2-O3-C4 -174°; C2-O3-C4-C5 -77°; C7-C8-C9-C10 68°; C8-C9-C10-O11 -5°; C8-C12-N13-C14 -51°; O3 on C4 axial; C9 on C8 equatorial; N13 on C12 equatorial | 0.33
3: C1-C2-O3-C4 -83°; C2-O3-C4-C5 -91°; C7-C8-C9-C10 -66°; C8-C9-C10-O11 124°; C8-C12-N13-C14 -44°; O3 on C4 axial; C9 on C8 equatorial; N13 on C12 equatorial | 1.42
4: C1-C2-O3-C4 73°; C2-O3-C4-C5 -113°; C7-C8-C9-C10 67°; C8-C9-C10-O11 -4°; C8-C12-N13-C14 -49°; O3 on C4 axial; C9 on C8 equatorial; N13 on C12 equatorial | 1.48
5: C1-C2-O3-C4 -178°; C2-O3-C4-C5 -89°; C7-C8-C9-C10 57°; C8-C9-C10-O11 85°; C8-C12-N13-C14 131°; O3 on C4 axial; C9 on C8 equatorial; N13 on C12 equatorial | 4.21